## Proton affinities (computed, isolated molecules, 298.15 K, machine-learned potential, ±2 kJ/mol)

### COCCC(=NO)C(C)C

ion formed: atom | proton affinity (kJ/mol)
- COCCC(=[NH+]O)C(C)C: N | 940

### CN(C)C1=CCCC1

- C[NH+](C)C1=CCCC1: N | 939

### CSc1cccc2ccc(Cl)cc12

- C[SH+]c1cccc2ccc(Cl)cc12: S | 844

### FC(F)(F)c1ccc(-c2ncccn2)cc1

- FC(F)(F)c1ccc(-c2nccc[nH+]2)cc1: N | 895

### C#CCC=NCC#N

- C#CCC=[NH+]CC#N: N | 881
- C#CCC=NCC#[NH+]: N | 787

### CC(=O)ON1CCC(N(C)C)CC1

- CC(=O)ON1CCC([NH+](C)C)CC1: N | 963
- CC(=O)O[NH+]1CCC(N(C)C)CC1: N | 950